Proton affinities, calculated (isolated molecules, 298.15 K, machine-learned potential, ±2 kJ/mol)

COC1CC(O)CCC1=O:

ion formed,atom,proton affinity (kJ/mol)
COC1CC(O)CCC1=[OH+],O,872.7
C[OH+]C1CC(O)CCC1=O,O,857.5

C#CC(C)(C)CC(=O)OC:

ion formed,atom,proton affinity (kJ/mol)
C#CC(C)(C)CC(=[OH+])OC,O,872.0
C#CC(C)(C)CC(=O)[OH+]C,O,798.7

C=CCOc1cccc(CC)c1:

ion formed,atom,proton affinity (kJ/mol)
C=CC[OH+]c1cccc(CC)c1,O,816.8

CCc1cccc(S(=O)(=O)NCOC)c1:

ion formed,atom,proton affinity (kJ/mol)
CCc1cccc(S(=O)(=[OH+])NCOC)c1,O,858.0
CCc1cccc(S(=O)(=O)NC[OH+]C)c1,O,857.3

NCC1CCCCN1CN:

ion formed,atom,proton affinity (kJ/mol)
NCC1CCCC[NH+]1CN,N,1021.9
NCN1CCCCC1C[NH3+],N,1007.3
NCC1CCCCN1C[NH3+],N,1005.8

Fc1ccc(CPC(F)F)cc1:

ion formed,atom,proton affinity (kJ/mol)
Fc1ccc(C[PH2+]C(F)F)cc1,P,842.6

CCOCC1CCC(SC)O1:

ion formed,atom,proton affinity (kJ/mol)
CCOCC1CCC([SH+]C)O1,S,908.0
CC[OH+]CC1CCC(SC)O1,O,874.3
CCOCC1CCC(SC)[OH+]1,O,873.5

CC(=O)OCOc1cccc(F)c1:

ion formed,atom,proton affinity (kJ/mol)
CC(=[OH+])OCOc1cccc(F)c1,O,830.2
CC(=O)[OH+]COc1cccc(F)c1,O,749.3

COC(=O)CC(=O)NCC=O:

ion formed,atom,proton affinity (kJ/mol)
COC(=O)CC(=[OH+])NCC=O,O,915.1

C=CCC=CC(=O)CC(C)C:

ion formed,atom,proton affinity (kJ/mol)
C=CCC=CC(=[OH+])CC(C)C,O,878.4

CCOc1nc2nc(NC(C)=O)nnc2nc1C(F)(F)F:

ion formed,atom,proton affinity (kJ/mol)
CCOc1nc2[nH+]c(NC(C)=O)nnc2nc1C(F)(F)F,N,912.7
CCOc1nc2nc(NC(C)=[OH+])nnc2nc1C(F)(F)F,O,907.9
CCOc1nc2nc(NC(C)=O)n[nH+]c2nc1C(F)(F)F,N,876.1
CCOc1[nH+]c2nc(NC(C)=O)nnc2nc1C(F)(F)F,N,853.2
CCOc1nc2nc(NC(C)=O)nnc2[nH+]c1C(F)(F)F,N,847.5
CC[OH+]c1nc2nc(NC(C)=O)nnc2nc1C(F)(F)F,O,721.5